# Enthalpies of isomers, calculated (gas phase, 298.15 K)

## C9H14O3S (±0.01 eV)

isomer: enthalpy above the lowest of these (eV)
COC[C@H]1C=C[C@H](S(C)(=O)=O)C=C1: 0.030
COC[C@H]1C=C[C@@H](S(C)(=O)=O)C=C1: 0.000

## C7H11F3S (±0.02 eV)

FC(F)(F)CSC1CCCC1: 0.503
CC(C)(C)C(=S)CC(F)(F)F: 0.859
FC(F)(F)[C@@H]1CCC[C@H](S)C1: 0.000
CS[C@@H]1CC[C@@H](C(F)(F)F)C1: 0.305
FC(F)(F)[C@@H]1CCCCCS1: 0.454